**Calculated bond dissociation enthalpies (isolated molecules, 298.15 K, ±0.02 eV)**

FC(F)(F)c1cccc(OCc2ccccc2)c1:

bond	radicals formed	bond dissociation enthalpy (eV)
C-O	[O]c1cccc(C(F)(F)F)c1 + [CH2]c1ccccc1	2.445
C-H	FC(F)(F)c1cccc(O[CH]c2ccccc2)c1 + [H]	3.711
C-C	[CH2]Oc1cccc(C(F)(F)F)c1 + [c]1ccccc1	4.379
C-O	FC(F)(F)c1c[c]ccc1 + [O]Cc1ccccc1	4.459
C-C	F[C](F)F + [c]1cccc(OCc2ccccc2)c1	4.800
C-H	FC(F)(F)c1cccc(OCc2c[c]ccc2)c1 + [H]	4.887
C-H	FC(F)(F)c1cccc(OCc2[c]cccc2)c1 + [H]	4.887
C-H	FC(F)(F)c1cccc(OCc2cc[c]cc2)c1 + [H]	4.902
C-H	FC(F)(F)c1cc[c]c(OCc2ccccc2)c1 + [H]	4.905
C-H	FC(F)(F)c1c[c]cc(OCc2ccccc2)c1 + [H]	4.909
C-H	FC(F)(F)c1[c]c(OCc2ccccc2)ccc1 + [H]	4.921
C-H	FC(F)(F)c1[c]ccc(OCc2ccccc2)c1 + [H]	4.991
C-F	[F] + F[C](F)c1cccc(OCc2ccccc2)c1	5.174

FCOc1cccc(C(F)(F)F)c1:

bond	radicals formed	bond dissociation enthalpy (eV)
C-O	[CH2]F + [O]c1cccc(C(F)(F)F)c1	3.253
C-O	[O]CF + FC(F)(F)c1c[c]ccc1	4.279
C-H	F[CH]Oc1cccc(C(F)(F)F)c1 + [H]	4.347
C-C	FCOc1c[c]ccc1 + F[C](F)F	4.776
C-H	FCOc1c[c]cc(C(F)(F)F)c1 + [H]	4.919
C-H	FCOc1[c]ccc(C(F)(F)F)c1 + [H]	4.940
C-H	FCOc1[c]c(C(F)(F)F)ccc1 + [H]	4.983
C-H	FCOc1cc[c]c(C(F)(F)F)c1 + [H]	4.993
C-F	[F] + [CH2]Oc1cccc(C(F)(F)F)c1	5.004
C-F	FCOc1cccc([C](F)F)c1 + [F]	5.162

FCOc1cccc(Cc2ccccc2)c1:

bond	radicals formed	bond dissociation enthalpy (eV)
C-O	[CH2]F + [O]c1cccc(Cc2ccccc2)c1	3.184
C-H	FCOc1cccc([CH]c2ccccc2)c1 + [H]	3.602
C-C	[CH2]c1cccc(OCF)c1 + [c]1ccccc1	3.939
C-C	FCOc1c[c]ccc1 + [CH2]c1ccccc1	3.948
C-O	[O]CF + [c]1cccc(Cc2ccccc2)c1	4.283
C-H	F[CH]Oc1cccc(Cc2ccccc2)c1 + [H]	4.345
C-H	FCOc1cccc(Cc2c[c]ccc2)c1 + [H]	4.877
C-H	FCOc1c[c]cc(Cc2ccccc2)c1 + [H]	4.886
C-H	FCOc1cccc(Cc2[c]cccc2)c1 + [H]	4.886
C-H	FCOc1cccc(Cc2cc[c]cc2)c1 + [H]	4.896
C-H	FCOc1cc[c]c(Cc2ccccc2)c1 + [H]	4.925
C-H	FCOc1[c]c(Cc2ccccc2)ccc1 + [H]	4.929
C-H	FCOc1[c]ccc(Cc2ccccc2)c1 + [H]	4.946
C-F	[F] + [CH2]Oc1cccc(Cc2ccccc2)c1	5.011

FCOc1cccc(Cl)c1:

bond	radicals formed	bond dissociation enthalpy (eV)
C-O	[CH2]F + [O]c1cccc(Cl)c1	3.222
C-Cl	FCOc1c[c]ccc1 + [Cl]	4.188
C-O	[O]CF + Clc1c[c]ccc1	4.261
C-H	F[CH]Oc1cccc(Cl)c1 + [H]	4.343
C-H	FCOc1c[c]cc(Cl)c1 + [H]	4.899
C-H	FCOc1[c]ccc(Cl)c1 + [H]	4.950
C-H	FCOc1[c]c(Cl)ccc1 + [H]	4.997
C-F	[F] + [CH2]Oc1cccc(Cl)c1	5.002
C-H	FCOc1cc[c]c(Cl)c1 + [H]	5.005

FCOc1cccc(S)c1:

bond	radicals formed	bond dissociation enthalpy (eV)
C-O	[CH2]F + [O]c1cccc(S)c1	3.196
S-H	FCOc1cccc([S])c1 + [H]	3.497
C-S	FCOc1c[c]ccc1 + [SH]	3.799
C-O	[O]CF + Sc1c[c]ccc1	4.263
C-H	F[CH]Oc1cccc(S)c1 + [H]	4.342
C-H	FCOc1c[c]cc(S)c1 + [H]	4.886
C-H	FCOc1[c]c(S)ccc1 + [H]	4.926
C-H	FCOc1cc[c]c(S)c1 + [H]	4.936
C-H	FCOc1[c]ccc(S)c1 + [H]	4.949
C-F	[F] + [CH2]Oc1cccc(S)c1	5.005

Fc1cccc(OCC(F)(F)F)c1:

bond	radicals formed	bond dissociation enthalpy (eV)
C-O	[O]c1cccc(F)c1 + [CH2]C(F)(F)F	2.862
C-C	[CH2]Oc1cccc(F)c1 + F[C](F)F	4.106
C-H	Fc1cccc(O[CH]C(F)(F)F)c1 + [H]	4.232
C-O	Fc1c[c]ccc1 + [O]CC(F)(F)F	4.405
C-H	Fc1c[c]cc(OCC(F)(F)F)c1 + [H]	4.908
C-H	Fc1cc[c]c(OCC(F)(F)F)c1 + [H]	4.928
C-H	Fc1[c]c(OCC(F)(F)F)ccc1 + [H]	5.010
C-H	Fc1[c]ccc(OCC(F)(F)F)c1 + [H]	5.044
C-F	[F] + FC(F)(F)COc1c[c]ccc1	5.477
C-F	F[C](F)COc1cccc(F)c1 + [F]	5.513